## Enthalpies of isomers (computed, gas phase, 298.15 K)

### C17H24FN3O2S (±1.4 kJ/mol)

isomer: relative enthalpy (kJ/mol)
CN(C)c1cc(O)c(N[C@H]2C[C@H]3C[C@@H]4CNCS[C@@]43CO2)cc1F: 0.0
CN(C)c1cc(O)c(N[C@H]2C[C@H]3C[C@H]4CNCS[C@]43CO2)cc1F: 24.2
CN(C)c1cc(O)c(N[C@H]2C[C@H]3C[C@H]4CNCS[C@@]43CO2)cc1F: 32.9
CN(C)c1cc(O)c(N[C@H]2C[C@@H]3C[C@H]4CNCS[C@]34CO2)cc1F: 171.9

### C15H22N6O3 (±4 kJ/mol)

Cc1c(N)cncc1NC(=O)N[C@H]1C[C@H]2[C@H](OC[C@@H]2N)[C@@H]1/C=N/O: 0.0
CO[C@]1(CC(=O)N2COc3nncnc32)C[C@H]2CNCC[C@@H]2CN1: 60.0
NCc1nnc2c(n1)C[C@H](NC(=O)[C@H]1C[C@H](/C=N\O)CO1)CCC2: 122.6
CC[C@H](C[C@@H]1N[C@@H](Oc2nnno2)CN1CCO)c1ccccn1: 177.3

### C4H10N2O (±1.4 kJ/mol)

CN[C@H]1CNCO1: 0.0
NN[C@H]1CCCO1: 49.2
CO[C@H]1CCNN1: 72.7
NN[C@H]1CCOC1: 80.3
ON[C@H]1CCCN1: 96.2
NN[C@H]1CC[C@H]1O: 109.0